## Geometry, computed (isolated molecules, Å, at the energy minimum)

31
C10H17NO2S
C 0.9829 -0.0578 -0.5006
H -2.4814 -2.3537 -1.0409
O -1.4939 -4.0444 -1.5121
H 0.9106 1.5505 -1.9338
H -1.9748 3.4604 1.0369
S -1.6344 0.3659 -0.7523
C -0.3128 -2.1607 -0.6262
H 0.8658 -0.1422 0.5859
C -1.4366 2.8223 3.0293
C 2.1069 -2.2611 -0.4835
C 0.8447 1.4122 -0.8529
H 0.8175 -3.8210 -0.9411
H 2.1056 -2.3116 0.6161
H -1.1362 1.9092 3.5389
H 3.1205 -0.3570 -0.4189
O -0.4539 2.0734 1.0073
C -1.6679 2.5500 1.5644
H 2.9547 -2.8433 -0.8411
H -2.3505 3.1928 3.4906
C 2.2475 -0.7987 -0.9020
C -0.2300 -0.7266 -1.1338
C -0.5414 1.8078 -0.3638
H -0.1026 -0.7658 -2.2176
H -0.9587 2.6716 -0.8874
H 2.3910 -0.7419 -1.9833
C -1.5287 -2.9073 -1.1103
H -0.4236 -2.1073 0.4744
H 1.5890 2.0418 -0.3669
H -2.4505 1.7976 1.4263
H -0.6536 3.5661 3.1610
N 0.8949 -2.8211 -1.0630

Structure: CCO[C@H]1C[C@@H]2CCN[C@H](C=O)[C@H]2S1

22
C8H6N6O2
C 1.2258 -0.2583 0.2276
H -3.8608 -3.6979 1.0127
N -2.2939 -0.0550 -0.0085
H -3.9045 -3.6946 -0.7645
C 3.1055 1.4188 0.0379
O 3.2685 3.7010 -0.4233
C 1.0469 2.8161 -0.5159
H 0.5233 2.4975 0.3853
O 4.4252 1.3236 0.1893
C 2.5312 2.7497 -0.3146
C -1.2988 -0.9639 0.1337
C 0.0725 -0.6117 0.1905
H -5.0067 -2.6345 0.1513
N -3.0560 -2.0134 0.1147
H 0.7413 2.1397 -1.3140
N 3.6221 -0.6631 0.5577
N 4.7008 -0.0247 0.5198
N -1.7558 -2.2129 0.2131
N -3.4043 -0.7458 -0.0188
H 0.7761 3.8364 -0.7652
C -4.0237 -3.0900 0.1292
C 2.5655 0.1830 0.2619

Structure: CC(=O)c1onnc1C#Cc1nnn(C)n1